Computed conformers (gas phase, atoms numbered as in the SMILES, hydrogens last, ±0.4 kJ/mol)

C#C[SiH2]OCC(N)=O:

conformer: shape | energy above the lowest (kJ/mol)
1: C2-Si3-O4-C5 -57°; Si3-O4-C5-C6 177°; O4-C5-C6-N7 -2°; C5-C6-N7-H14 180° | 0.00
2: C2-Si3-O4-C5 179°; Si3-O4-C5-C6 -175°; O4-C5-C6-N7 1°; C5-C6-N7-H14 -2° | 3.67

O=C(O)CCCCCC(F)(F)F:

1: O1-C2-O3-H13 -1°; O1-C2-C4-C5 -10°; C2-C4-C5-C6 -70°; C4-C5-C6-C7 -180°; C5-C6-C7-C8 -180° | 0.00
2: O1-C2-O3-H13 0°; O1-C2-C4-C5 -1°; C2-C4-C5-C6 180°; C4-C5-C6-C7 180°; C5-C6-C7-C8 -180° | 1.80
3: O1-C2-O3-H13 1°; O1-C2-C4-C5 12°; C2-C4-C5-C6 71°; C4-C5-C6-C7 -174°; C5-C6-C7-C8 -64° | 2.92
4: O1-C2-O3-H13 0°; O1-C2-C4-C5 -12°; C2-C4-C5-C6 -72°; C4-C5-C6-C7 177°; C5-C6-C7-C8 171° | 5.36
5: O1-C2-O3-H13 0°; O1-C2-C4-C5 -125°; C2-C4-C5-C6 61°; C4-C5-C6-C7 177°; C5-C6-C7-C8 66° | 5.75

C[C@]1(C(=O)O)CC[C@@H](OC2CCCCC2)CN1:

1: C1-C2-C3-O4 -88°; C2-C3-O5-H21 6°; C7-C8-O9-C10 -80°; C8-O9-C10-C11 155°; C1 on C2 equatorial; C3 on C2 axial; O9 on C8 equatorial; O9 on C10 equatorial; hydrogen bond O5-H···N17 1.93 Å | 0.00
2: C1-C2-C3-O4 -89°; C2-C3-O5-H21 5°; C7-C8-O9-C10 -126°; C8-O9-C10-C11 165°; C1 on C2 axial; C3 on C2 equatorial; O9 on C8 axial; O9 on C10 axial; hydrogen bond O5-H···N17 1.96 Å | 9.88
3: C1-C2-C3-O4 -21°; C2-C3-O5-H21 178°; C7-C8-O9-C10 -111°; C8-O9-C10-C11 72°; C1 on C2 axial; C3 on C2 equatorial; O9 on C8 axial; O9 on C10 axial | 13.54
4: C1-C2-C3-O4 111°; C2-C3-O5-H21 178°; C7-C8-O9-C10 -155°; C8-O9-C10-C11 86°; C1 on C2 equatorial; C3 on C2 axial; O9 on C8 equatorial; O9 on C10 equatorial | 15.67
5: C1-C2-C3-O4 -49°; C2-C3-O5-H21 0°; C7-C8-O9-C10 -156°; C8-O9-C10-C11 83°; hydrogen bond O5-H···N17 1.85 Å | 15.89